**Conformers, calculated (isolated molecules, atoms numbered as in the SMILES, hydrogens last, machine-learned potential, ±0.4 kJ/mol)**

**N#CC/C=C\C(=O)CC1CC1**

conformer: shape | relative energy (kJ/mol)
1: C2-C3-C4-C5 177°; C4-C5-C6-O7 2°; C5-C6-C8-C9 175°; C6-C8-C9-C10 -158° | 0.0
2: C2-C3-C4-C5 -174°; C4-C5-C6-O7 -5°; C5-C6-C8-C9 -174°; C6-C8-C9-C10 87° | 0.0
3: C2-C3-C4-C5 161°; C4-C5-C6-O7 12°; C5-C6-C8-C9 172°; C6-C8-C9-C10 -158° | 0.3
4: C2-C3-C4-C5 -157°; C4-C5-C6-O7 -16°; C5-C6-C8-C9 -68°; C6-C8-C9-C10 -147° | 1.0
5: C2-C3-C4-C5 176°; C4-C5-C6-O7 4°; C5-C6-C8-C9 -72°; C6-C8-C9-C10 162° | 1.4

**N#CC/C=C\C(=O)CCO**

1: C2-C3-C4-C5 -176°; C4-C5-C6-O7 -2°; C5-C6-C8-C9 -177°; C6-C8-C9-O10 -64°; C8-C9-O10-H19 67°; hydrogen bond O10-H···O7 2.17 Å | 0.0
2: C2-C3-C4-C5 180°; C4-C5-C6-O7 0°; C5-C6-C8-C9 180°; C6-C8-C9-O10 180°; C8-C9-O10-H19 179° | 9.3